## Calculated isomers (gas phase, 298.15 K, ±1.4 kJ/mol)

### C14H27N7O

| isomer | enthalpy above the lowest of these (kJ/mol) |
| --- | --- |
| CNCO[C@@H]1CC[C@@]2(Cc3nn[nH]n3)CCC(NC)(NC)[C@@H]12 | 0 |
| CNCO[C@@H]1CC[C@]2(Cc3nn[nH]n3)CCC(NC)(NC)[C@H]12 | 15 |
| CNCO[C@@H]1CC[C@@]2(Cc3nn[nH]n3)CCC(NC)(NC)[C@H]12 | 42 |
| CNCO[C@@H]1CC[C@]2(Cc3nn[nH]n3)CCC(NC)(NC)[C@@H]12 | 52 |

### C14H17BrClN3O5

| isomer | enthalpy above the lowest of these (kJ/mol) |
| --- | --- |
| C[C@@](Cl)(N[C@H](N)C(=O)O[C@H]1C[C@@H]([N+](=O)[O-])C1)Oc1ccccc1Br | 0 |
| C[C@@](Cl)(N[C@@H](N)C(=O)O[C@H]1C[C@H]([N+](=O)[O-])C1)Oc1ccccc1Br | 6 |
| C[C@@](Cl)(N[C@@H](N)C(=O)O[C@H]1C[C@@H]([N+](=O)[O-])C1)Oc1ccccc1Br | 8 |
| C[C@@](Cl)(N[C@H](N)C(=O)O[C@H]1C[C@H]([N+](=O)[O-])C1)Oc1ccccc1Br | 13 |

### C11H16N2O

| isomer | enthalpy above the lowest of these (kJ/mol) |
| --- | --- |
| CC(=O)N[C@@H](N)Cc1ccc(C)cc1 | 0 |
| CC(=O)NC[C@@H](N)c1ccc(C)cc1 | 15 |
| CC(=O)C[C@@H](N)Cc1ccc(N)cc1 | 51 |
| C=C(C)C[C@@](N)(O)c1ccc(N)cc1 | 88 |
| C=CC[C@@](N)(O)Cc1ccc(N)cc1 | 93 |
| CC(C)/C(Cc1ccc(N)cc1)=N\O | 193 |
| CN(C)/C(CCc1ccccc1)=N/O | 244 |
| Cc1ccc(/C(CN(C)C)=N/O)cc1 | 261 |